Geometry and vibrations, computed (gas phase, Å, at the energy minimum)

CC(=O)O[N@]1C[C@@H]1Oc1ccccc1, C10H11NO3

Frequencies (harmonic, cm-1): 27, 48, 80, 92, 96, 113, 206, 228, 285, 338, 377, 410, 423, 453, 515, 583, 594, 620, 627, 690, 706, 766, 774, 785, 842, 846, 896, 916, 950, 984, 1001, 1018, 1023, 1042, 1048, 1068, 1089, 1106, 1122, 1155, 1170, 1194, 1198, 1232, 1266, 1297, 1327, 1362, 1404, 1409, 1482, 1487, 1489, 1494, 1533, 1641, 1652, 1832, 3061, 3141, 3147, 3158, 3179, 3186, 3194, 3205, 3212, 3216, 3250
Zero-point energy: 516.5 kJ/mol
Entropy at 298.15 K (vibrations below 60 cm^-1 counted as 60): 470.0 J/(mol K)
Rotational constants (GHz): 1.045, 0.564, 0.447

25
CC(=O)O[N@]1C[C@@H]1Oc1ccccc1
N 0.528 -1.764 -1.585
H 1.050 0.086 -2.553
C 1.985 -1.812 -1.814
O 0.312 -2.072 -0.198
H -0.966 -1.458 2.138
H 0.512 3.598 2.144
O -1.901 -1.844 -0.649
O 1.633 0.208 -0.558
H -0.962 0.405 -1.338
C -0.627 1.117 -0.598
H -1.825 3.658 1.313
C -1.522 2.047 -0.072
C 0.677 1.097 -0.120
H 2.115 1.945 1.213
H -2.539 2.056 -0.434
C 0.189 2.906 1.379
C 1.092 1.987 0.867
C 1.325 -0.508 -1.690
H 2.580 -2.103 -0.961
C -1.162 -2.375 1.582
H -2.179 -2.698 1.774
H 2.270 -2.212 -2.774
C -1.123 2.941 0.912
H -0.448 -3.128 1.902
C -1.014 -2.077 0.119

C=CCC(=N)COc1ccccc1, C11H13NO

Frequencies (harmonic, cm-1): 33, 42, 54, 84, 88, 200, 212, 284, 300, 334, 392, 419, 469, 515, 522, 556, 593, 624, 703, 712, 764, 796, 835, 841, 884, 904, 934, 941, 974, 979, 997, 1015, 1028, 1045, 1056, 1068, 1107, 1117, 1144, 1171, 1198, 1241, 1255, 1297, 1302, 1322, 1334, 1360, 1362, 1427, 1456, 1480, 1489, 1497, 1533, 1638, 1651, 1687, 1718, 3034, 3043, 3089, 3110, 3141, 3159, 3184, 3191, 3204, 3209, 3214, 3236, 3433
Zero-point energy: 569.6 kJ/mol
Entropy at 298.15 K (vibrations below 60 cm^-1 counted as 60): 462.1 J/(mol K)
Rotational constants (GHz): 1.480, 0.476, 0.407

26
C=CCC(=N)COc1ccccc1
H 1.267 0.621 -2.387
N -1.363 1.680 -1.163
C 0.346 -0.153 1.271
H -1.693 -3.539 -1.307
C 1.157 0.888 0.832
C -0.735 0.704 -1.676
H 0.876 -0.647 -1.227
H -0.378 -1.220 2.977
H -0.634 -2.921 -2.690
H -0.811 -0.598 -3.381
C 0.735 0.412 -1.458
O 1.331 1.234 -0.482
H -2.333 0.213 -2.963
H 2.304 2.010 3.810
C -1.455 -0.286 -2.556
H -2.599 -1.305 -0.977
H -0.733 2.224 -0.571
C 1.755 1.402 3.105
H 2.481 2.471 1.378
C 0.952 0.357 3.559
H -0.222 -0.756 0.579
H 0.871 0.151 4.616
C -1.369 -2.712 -1.922
C 1.860 1.668 1.749
C 0.254 -0.411 2.639
C -1.864 -1.487 -1.753

CC(C)[C@H]1CC[C@H](Br)C[C@@H]1S, C9H17BrS

Frequencies (harmonic, cm-1): 42, 57, 119, 141, 168, 191, 197, 228, 238, 250, 273, 304, 357, 376, 406, 435, 469, 479, 575, 703, 738, 814, 842, 874, 918, 926, 936, 967, 976, 986, 1029, 1056, 1064, 1096, 1114, 1152, 1162, 1189, 1206, 1220, 1256, 1275, 1280, 1311, 1326, 1332, 1349, 1372, 1374, 1388, 1390, 1399, 1409, 1425, 1486, 1492, 1494, 1503, 1506, 1516, 1518, 2688, 2980, 3028, 3030, 3032, 3036, 3041, 3046, 3055, 3082, 3092, 3102, 3105, 3106, 3111, 3112, 3113
Zero-point energy: 642.6 kJ/mol
Entropy at 298.15 K (vibrations below 60 cm^-1 counted as 60): 474.7 J/(mol K)
Rotational constants (GHz): 1.198, 0.322, 0.272

28
CC(C)[C@H]1CC[C@H](Br)C[C@@H]1S
Br 0.171 -2.949 -3.390
H -0.631 2.639 0.096
H 0.804 0.883 2.135
H -1.055 0.830 -1.174
H 0.279 -0.544 -2.888
H 1.493 0.643 -0.903
C 1.323 -1.469 -1.246
C -0.031 1.044 1.451
H -1.311 -2.203 -0.893
H -2.182 1.310 1.685
H -0.120 -1.045 1.037
C -1.147 -0.073 -0.564
C -1.165 -1.294 -1.482
H 1.232 -2.384 -0.653
H 0.163 3.188 1.565
H 1.120 2.479 0.275
H -1.986 -1.229 -2.194
H 2.266 -1.523 -1.787
H -2.101 -0.006 -0.043
S 2.796 -0.317 0.767
C 0.157 -1.388 -2.211
H -1.237 1.752 3.097
C -1.311 1.034 2.280
H -1.496 0.051 2.714
C 0.000 -0.124 0.451
C 1.329 -0.259 -0.307
H 2.471 -1.460 1.384
C 0.169 2.410 0.802

CC(C)[C@H]1CC[C@@H](Br)C[C@H]1S, C9H17BrS

Frequencies (harmonic, cm-1): 56, 71, 111, 138, 172, 205, 217, 232, 244, 271, 328, 343, 363, 387, 430, 465, 486, 528, 583, 624, 706, 827, 839, 866, 890, 921, 929, 957, 974, 980, 1014, 1050, 1077, 1094, 1118, 1150, 1159, 1189, 1200, 1228, 1236, 1281, 1288, 1309, 1325, 1341, 1358, 1363, 1381, 1383, 1395, 1405, 1406, 1422, 1465, 1484, 1490, 1498, 1506, 1510, 1526, 2717, 2951, 3001, 3010, 3024, 3027, 3038, 3047, 3068, 3096, 3097, 3102, 3102, 3106, 3112, 3119, 3126
Zero-point energy: 643.2 kJ/mol
Entropy at 298.15 K (vibrations below 60 cm^-1 counted as 60): 466.2 J/(mol K)
Rotational constants (GHz): 1.248, 0.409, 0.359

28
CC(C)[C@H]1CC[C@@H](Br)C[C@H]1S
H -0.829 -2.965 2.135
C -1.175 2.015 -0.021
Br 1.165 3.657 -0.078
H -0.241 1.033 -2.489
C 0.520 1.371 -1.776
H -1.438 0.577 1.537
H 1.103 -0.659 -1.672
C 0.630 -2.691 -0.066
C -0.139 2.509 -1.012
H 1.366 1.736 -2.356
C -1.059 -2.025 1.634
H 2.365 1.395 0.521
C -0.649 0.885 0.854
H -1.038 -0.572 -0.651
H -1.543 2.846 0.579
H -1.918 -2.200 0.981
H -1.358 -1.312 2.399
C 0.930 0.143 -0.954
H -0.112 -2.920 -0.835
H 1.574 -2.460 -0.557
H 0.783 -3.593 0.525
S 2.579 0.279 -0.182
H -2.022 1.639 -0.608
H -0.580 3.208 -1.717
H 0.951 -1.289 1.514
C -0.194 -0.299 0.001
C 0.145 -1.550 0.824
H 0.183 1.240 1.469

CC(C)[C@H]1CC[C@@H](Br)C[C@@H]1S, C9H17BrS

Frequencies (harmonic, cm-1): 41, 52, 86, 161, 174, 203, 220, 234, 249, 280, 291, 329, 357, 379, 407, 453, 463, 529, 564, 677, 730, 813, 843, 871, 909, 929, 932, 956, 966, 975, 1029, 1044, 1067, 1084, 1121, 1140, 1160, 1191, 1210, 1220, 1250, 1266, 1276, 1317, 1330, 1344, 1352, 1376, 1378, 1389, 1394, 1400, 1409, 1425, 1472, 1486, 1492, 1497, 1505, 1516, 1518, 2685, 2969, 3009, 3014, 3029, 3035, 3050, 3054, 3062, 3094, 3097, 3103, 3106, 3108, 3111, 3113, 3116
Zero-point energy: 642.9 kJ/mol
Entropy at 298.15 K (vibrations below 60 cm^-1 counted as 60): 470.5 J/(mol K)
Rotational constants (GHz): 0.953, 0.428, 0.367

28
CC(C)[C@H]1CC[C@@H](Br)C[C@@H]1S
H 1.788 -0.508 2.702
H 3.147 -0.380 -0.221
H -1.562 2.049 1.930
H 0.037 1.234 -2.842
C -0.580 0.342 -2.731
C -0.658 1.618 1.501
H 0.959 0.982 -0.609
H -1.479 1.422 -0.467
H -1.924 -1.499 -1.121
Br -1.112 -0.526 3.348
C -0.938 -1.797 -1.477
C -0.021 -0.592 -1.662
C -0.981 0.788 0.267
H -0.003 2.449 1.218
H 0.370 1.429 3.397
H -1.688 0.002 0.543
S 2.499 -1.506 0.106
H 2.020 0.911 1.688
H -0.527 -2.522 -0.775
C 0.273 0.161 -0.354
H 0.345 -1.527 0.992
C 0.987 -0.690 0.707
C 1.306 0.124 1.958
H 0.939 -0.965 -2.023
H -0.613 -0.165 -3.695
H -1.597 0.661 -2.498
C 0.088 0.813 2.547
H -1.075 -2.308 -2.431

CSc1ccc(NC(C)=O)c(C(=O)O)c1, C10H11NO3S

Frequencies (harmonic, cm-1): 19, 30, 41, 51, 80, 116, 140, 143, 163, 190, 217, 280, 312, 354, 368, 409, 431, 451, 520, 555, 600, 601, 621, 670, 703, 728, 729, 774, 813, 820, 871, 884, 938, 975, 976, 995, 1007, 1026, 1059, 1097, 1140, 1172, 1205, 1260, 1277, 1312, 1322, 1355, 1400, 1407, 1426, 1474, 1478, 1489, 1497, 1506, 1558, 1635, 1643, 1754, 1768, 3048, 3056, 3133, 3143, 3147, 3165, 3188, 3228, 3258, 3509, 3777
Zero-point energy: 523.3 kJ/mol
Entropy at 298.15 K (vibrations below 60 cm^-1 counted as 60): 525.8 J/(mol K)
Rotational constants (GHz): 0.821, 0.324, 0.240

26
CSc1ccc(NC(C)=O)c(C(=O)O)c1
H 1.088 -1.119 4.246
N 0.492 0.374 -1.903
O -2.057 -0.299 -2.297
H 1.599 0.887 2.502
S -0.854 0.283 3.921
C 0.846 0.628 1.770
H 2.301 1.230 -4.468
O -3.339 -0.602 -0.505
C 0.022 -1.211 4.439
C 1.623 0.506 -4.028
C -1.099 0.020 -0.118
C -2.167 -0.298 -1.085
H -0.139 -1.310 5.510
H 2.168 0.911 0.106
H -0.300 0.150 -2.492
H -0.377 -2.084 3.929
C -0.438 0.288 2.202
C 1.175 0.650 0.427
H 1.962 -0.492 -4.304
C 1.690 0.636 -2.526
C 0.209 0.350 -0.543
H -2.396 -0.274 1.563
H -3.951 -0.780 -1.230
O 2.720 0.921 -1.948
C -1.398 -0.012 1.249
H 0.617 0.650 -4.417